Calculated conformers (isolated molecules, atoms numbered as in the SMILES, hydrogens last, machine-learned potential, ±0.4 kJ/mol)

C1CC[C@H]2CC[C@@H]3CCCN[C@H]3C[C@H]2SC1

conformer,shape,relative energy (kJ/mol)
1,C6 on C7 equatorial; C13 on C12 equatorial,0.00
2,differs in other angles,21.39
3,C6 on C7 equatorial; C13 on C12 equatorial,24.94
4,differs in other angles,28.10
5,differs in other angles,28.35

C1CC[C@H]2CC[C@H]3CCN[C@H]3[C@H]2CC1

conformer,shape,relative energy (kJ/mol)
1,C3 on C4 equatorial; C8 on C7 axial; N10 on C11 equatorial; C13 on C12 axial,0.00
2,differs in other angles,11.99
3,differs in other angles,13.29
4,differs in other angles,13.87
5,differs in other angles,16.73

C1CC[C@H]2CC[C@H]3CCN[C@H]3[C@@H]2CC1

conformer,shape,relative energy (kJ/mol)
1,C3 on C4 equatorial; C8 on C7 axial; N10 on C11 equatorial; C13 on C12 equatorial,0.00
2,differs in other angles,9.41
3,C3 on C4 equatorial; C8 on C7 axial; N10 on C11 equatorial; C13 on C12 equatorial,10.49
4,differs in other angles,11.70
5,differs in other angles,14.82